# Bond lengths and angles, calculated (isolated molecules, atoms numbered as in the SMILES, hydrogens last)

## C=CCC#CCC(C)C

bond,length (Å)
C1=C2,1.330
C2-C3,1.506
C3-C4,1.461
C4#C5,1.207
C5-C6,1.463
C6-C7,1.534
C7-C8,1.522
C7-C9,1.522

angle,value (degrees)
C1-C2-C3,125.4
C2-C3-C4,114.4
C3-C4-C5,179.6
C4-C5-C6,178.5
C5-C6-C7,113.1
C6-C7-C8,109.8
C6-C7-C9,111.1
C8-C7-C9,110.9

## C=CCC#CCCC

bond,length (Å)
C1=C2,1.330
C2-C3,1.506
C3-C4,1.461
C4#C5,1.207
C5-C6,1.463
C6-C7,1.531
C7-C8,1.521

angle,value (degrees)
C1-C2-C3,125.4
C2-C3-C4,114.4
C3-C4-C5,179.5
C4-C5-C6,178.6
C5-C6-C7,112.5
C6-C7-C8,112.6

## C=CCC#CCSC

bond,length (Å)
C1=C2,1.330
C2-C3,1.506
C3-C4,1.460
C4#C5,1.206
C5-C6,1.456
C6-S7,1.815
S7-C8,1.799

angle,value (degrees)
C1-C2-C3,125.4
C2-C3-C4,113.8
C3-C4-C5,177.9
C4-C5-C6,177.0
C5-C6-S7,112.7
C6-S7-C8,98.9

## CC(=O)CC#CCBr

bond,length (Å)
C1-C2,1.502
C2=O3,1.208
C2-C4,1.531
C4-C5,1.458
C5#C6,1.206
C6-C7,1.446
C7-Br8,1.956

angle,value (degrees)
C1-C2-O3,123.0
C1-C2-C4,117.3
O3-C2-C4,119.6
C2-C4-C5,113.6
C4-C5-C6,177.1
C5-C6-C7,178.8
C6-C7-Br8,110.7